Heats of reaction (calculated, isolated molecules, 298.15 K, from a machine-learned potential, ±4 kJ/mol):

| reaction | type | ΔH (kJ/mol) | Gibbs energy of reaction (kJ/mol) |
| --- | --- | --- | --- |
| N#Cc1cccc(NC(=O)CF)c1 + ClCl (chlorine) ⇌ N#Cc1cccc(NC(=O)C(F)Cl)c1 + Cl (hydrogen chloride) | chlorination of a saturated carbon | -110 | -107 |
| N#Cc1cccc(NC(=O)CF)c1 + O[N+](=O)[O-] (nitric acid) ⇌ N#Cc1cc(NC(=O)CF)cc([N+](=O)[O-])c1 + O (water) | nitration of the aromatic ring with nitric acid | -114 | -108 |